Computed vibrations (isolated molecules, harmonic)

**CC(C)c1cc(F)c(C=O)cc1CO, C11H13FO2**

Frequencies (harmonic, cm-1): 13, 61, 91, 118, 132, 159, 187, 204, 242, 256, 264, 265, 299, 321, 347, 386, 426, 472, 498, 511, 564, 646, 670, 690, 747, 790, 855, 893, 909, 937, 938, 978, 984, 1021, 1040, 1071, 1124, 1142, 1165, 1195, 1206, 1225, 1262, 1297, 1335, 1352, 1370, 1397, 1405, 1417, 1425, 1430, 1461, 1492, 1499, 1511, 1516, 1523, 1533, 1625, 1666, 1744, 2998, 3030, 3038, 3038, 3087, 3104, 3107, 3113, 3118, 3122, 3182, 3210, 3832
Zero-point energy: 137.6 kcal/mol
Entropy at 298.15 K (vibrations below 60 cm^-1 counted as 60): 491.5 J/(mol K)
Rotational constants (GHz): 0.973, 0.481, 0.355

**CC(C)c1cc(F)ccc1S(=O)(=O)[C@H]1CNCc2cccnc21, C17H19FN2O2S**

Frequencies (harmonic, cm-1): 22, 32, 39, 65, 79, 87, 115, 144, 162, 178, 198, 214, 238, 248, 262, 270, 285, 303, 318, 329, 364, 365, 391, 425, 433, 447, 473, 489, 519, 528, 556, 570, 588, 625, 633, 654, 706, 725, 738, 750, 767, 798, 814, 838, 845, 881, 893, 897, 932, 940, 963, 963, 978, 982, 986, 998, 1001, 1070, 1072, 1096, 1102, 1126, 1138, 1144, 1171, 1175, 1177, 1206, 1209, 1214, 1225, 1242, 1245, 1266, 1292, 1300, 1316, 1319, 1349, 1356, 1357, 1363, 1393, 1398, 1402, 1422, 1450, 1475, 1483, 1490, 1495, 1496, 1498, 1509, 1513, 1524, 1536, 1622, 1629, 1633, 1653, 3011, 3032, 3034, 3042, 3088, 3089, 3102, 3106, 3111, 3117, 3122, 3134, 3171, 3176, 3205, 3208, 3214, 3227, 3538
Zero-point energy: 212.9 kcal/mol
Entropy at 298.15 K (vibrations below 60 cm^-1 counted as 60): 611.3 J/(mol K)
Rotational constants (GHz): 0.366, 0.213, 0.176

**CC(C)c1cc(F)cs1, C7H9FS**

Frequencies (harmonic, cm-1): 13, 126, 170, 236, 267, 268, 285, 338, 395, 472, 544, 572, 577, 628, 701, 731, 834, 878, 888, 934, 973, 987, 1034, 1140, 1141, 1179, 1208, 1244, 1342, 1344, 1405, 1423, 1442, 1492, 1496, 1504, 1511, 1527, 1615, 3033, 3034, 3041, 3107, 3113, 3122, 3124, 3227, 3270
Zero-point energy: 90.0 kcal/mol
Entropy at 298.15 K (vibrations below 60 cm^-1 counted as 60): 391.4 J/(mol K)
Rotational constants (GHz): 2.796, 0.870, 0.773

**CC(C)c1cc(F)ncn1, C7H9FN2**

Frequencies (harmonic, cm-1): 38, 121, 196, 218, 228, 263, 285, 308, 415, 482, 487, 566, 616, 703, 789, 797, 880, 889, 938, 972, 981, 994, 1005, 1088, 1137, 1150, 1210, 1241, 1299, 1346, 1348, 1352, 1399, 1416, 1434, 1493, 1500, 1502, 1508, 1524, 1614, 1642, 3040, 3041, 3048, 3117, 3119, 3127, 3131, 3198, 3224
Zero-point energy: 96.4 kcal/mol
Entropy at 298.15 K (vibrations below 60 cm^-1 counted as 60): 391.9 J/(mol K)
Rotational constants (GHz): 2.809, 0.843, 0.752

**CC(C)c1cc(N(C)C)c(C(C)C)cn1, C13H22N2**

Frequencies (harmonic, cm-1): 31, 58, 65, 108, 133, 146, 153, 165, 224, 229, 234, 249, 259, 262, 279, 292, 308, 327, 338, 374, 427, 438, 462, 518, 529, 580, 601, 705, 715, 746, 797, 855, 884, 912, 930, 933, 937, 959, 974, 978, 1003, 1064, 1078, 1100, 1122, 1127, 1139, 1144, 1176, 1184, 1194, 1212, 1241, 1249, 1273, 1330, 1336, 1348, 1357, 1364, 1391, 1396, 1403, 1414, 1423, 1434, 1446, 1476, 1490, 1491, 1493, 1498, 1499, 1504, 1506, 1510, 1511, 1514, 1520, 1530, 1537, 1598, 1640, 2965, 2972, 3030, 3033, 3033, 3034, 3037, 3078, 3083, 3086, 3105, 3108, 3108, 3111, 3112, 3118, 3121, 3126, 3135, 3151, 3160, 3203
Zero-point energy: 207.7 kcal/mol
Entropy at 298.15 K (vibrations below 60 cm^-1 counted as 60): 536.3 J/(mol K)
Rotational constants (GHz): 0.832, 0.402, 0.317

**CC(C)c1cc(N)ccc1C[C@]12CCC[C@]1(CN)[C@@H](C)SC2, C19H30N2S**

Frequencies (harmonic, cm-1): 28, 51, 52, 83, 109, 119, 127, 136, 143, 162, 184, 207, 217, 230, 235, 258, 270, 274, 280, 291, 306, 315, 337, 347, 373, 381, 398, 408, 425, 436, 468, 497, 505, 519, 565, 587, 610, 628, 654, 667, 680, 715, 729, 740, 746, 778, 808, 835, 838, 856, 874, 879, 890, 895, 908, 909, 936, 938, 963, 969, 976, 998, 1010, 1022, 1045, 1058, 1082, 1082, 1094, 1100, 1112, 1125, 1131, 1137, 1148, 1158, 1182, 1186, 1205, 1209, 1216, 1221, 1241, 1264, 1268, 1281, 1296, 1300, 1304, 1326, 1331, 1337, 1346, 1354, 1364, 1374, 1395, 1398, 1401, 1418, 1420, 1420, 1477, 1486, 1490, 1493, 1496, 1497, 1502, 1503, 1509, 1514, 1520, 1532, 1538, 1544, 1627, 1656, 1665, 1672, 3025, 3032, 3043, 3045, 3050, 3061, 3065, 3067, 3077, 3081, 3089, 3090, 3097, 3101, 3107, 3110, 3113, 3115, 3123, 3127, 3127, 3135, 3146, 3158, 3163, 3179, 3506, 3561, 3588, 3663
Zero-point energy: 291.2 kcal/mol
Entropy at 298.15 K (vibrations below 60 cm^-1 counted as 60): 636.4 J/(mol K)
Rotational constants (GHz): 0.472, 0.178, 0.144